# Enthalpies of isomers (calculated, isolated molecules, 298.15 K)

## C10H13N (±0.2 kcal/mol)

{"isomer": "c1cc2c([nH]1)[C@@H]1CCC[C@@H]1C2", "enthalpy_above_the_lowest_of_these_kcal_per_mol": 0.0}
{"isomer": "c1cc2c([nH]1)[C@@H]1CCC[C@H]1C2", "enthalpy_above_the_lowest_of_these_kcal_per_mol": 11.7}

## C6H9ClOS (±0.4 kcal/mol)

{"isomer": "O=C1CC[C@@H](Cl)C[C@@H]1S", "enthalpy_above_the_lowest_of_these_kcal_per_mol": 0.0}
{"isomer": "O=C1[C@@H](CCl)CC[C@H]1S", "enthalpy_above_the_lowest_of_these_kcal_per_mol": 4.0}
{"isomer": "C=C(C)COC(=S)CCl", "enthalpy_above_the_lowest_of_these_kcal_per_mol": 29.7}
{"isomer": "C=CCOC(=S)CCCl", "enthalpy_above_the_lowest_of_these_kcal_per_mol": 30.1}
{"isomer": "C=CCC(=S)OCCCl", "enthalpy_above_the_lowest_of_these_kcal_per_mol": 30.5}
{"isomer": "C#CCC[C@@H](Cl)[S@](C)=O", "enthalpy_above_the_lowest_of_these_kcal_per_mol": 61.7}

## C10H14 (±0.2 kcal/mol)

{"isomer": "C=C/C(=C/C1CC1)C1CC1", "enthalpy_above_the_lowest_of_these_kcal_per_mol": 0.0}
{"isomer": "C=C/C(=C\\C1CC1)C1CC1", "enthalpy_above_the_lowest_of_these_kcal_per_mol": 0.2}

## C5H6F3NO (±0.2 kcal/mol)

{"isomer": "N[C@@H](C=O)/C=C/C(F)(F)F", "enthalpy_above_the_lowest_of_these_kcal_per_mol": 0.0}
{"isomer": "N[C@@H](C=O)/C=C\\C(F)(F)F", "enthalpy_above_the_lowest_of_these_kcal_per_mol": 2.2}

## C13H18N4O4 (±0.9 kcal/mol)

{"isomer": "O=C(NC(=O)[C@@H]1CCCCC[C@H]1/C=N\\O)Nc1cnco1", "enthalpy_above_the_lowest_of_these_kcal_per_mol": 0.0}
{"isomer": "O=[N+]([O-])C1CCN(CO[C@@H]2CCc3ncncc3O2)CC1", "enthalpy_above_the_lowest_of_these_kcal_per_mol": 52.0}

## C4H9NO (±0.3 kcal/mol)

{"isomer": "O[C@@H]1CCCN1", "enthalpy_above_the_lowest_of_these_kcal_per_mol": 0.0}
{"isomer": "CN1CCOC1", "enthalpy_above_the_lowest_of_these_kcal_per_mol": 18.2}
{"isomer": "C[N@@]1C[C@@H]1CO", "enthalpy_above_the_lowest_of_these_kcal_per_mol": 29.9}
{"isomer": "CC1(NO)CC1", "enthalpy_above_the_lowest_of_these_kcal_per_mol": 50.5}

## C12H14F3NO (±0.7 kcal/mol)

{"isomer": "CNc1ccc2c(c1)C[C@@H](OC(F)(F)F)CC2", "enthalpy_above_the_lowest_of_these_kcal_per_mol": 0.0}
{"isomer": "OCCN1CCCc2c1cccc2C(F)(F)F", "enthalpy_above_the_lowest_of_these_kcal_per_mol": 10.5}
{"isomer": "FC(F)(F)[C@@H]1OCC[C@H]1NCc1ccccc1", "enthalpy_above_the_lowest_of_these_kcal_per_mol": 19.3}

## C6H8 (±0.16 kcal/mol)

{"isomer": "C=C/C=C/C=C", "enthalpy_above_the_lowest_of_these_kcal_per_mol": 0.0}
{"isomer": "C=C/C=C\\C=C", "enthalpy_above_the_lowest_of_these_kcal_per_mol": 1.6}